Electron affinities of radicals (computed, gas phase, 298.15 K, from a machine-learned potential, ±0.6 kcal/mol):

| radical | anion | electron affinity (kcal/mol) |
| --- | --- | --- |
| C=CC(CC[O])OC=N | C=CC(CC[O-])OC=N | 58.6 |
| [CH2]C(=O)Oc1cccc(C(=O)OCC(F)(F)F)c1 | [CH2-]C(=O)Oc1cccc(C(=O)OCC(F)(F)F)c1 | 56.0 |